Enthalpies of isomers (calculated, isolated molecules, 298.15 K)

**C3H9BN2O2 (±0.4 kcal/mol)**

| isomer | ΔH relative to the lowest isomer listed (kcal/mol) |
| --- | --- |
| N=C(CN)CB(O)O | 0.0 |
| NCC/N=C/B(O)O | 14.9 |
| NC[N@]1C[C@H]1B(O)O | 26.7 |

**C7H14Si (±0.4 kcal/mol)**

| isomer | ΔH relative to the lowest isomer listed (kcal/mol) |
| --- | --- |
| C[Si](C)(C)C1=CCC1 | 0.0 |
| C[Si](C)(C)[C@H]1C=CC1 | 1.0 |
| CC[C@H]1CCC=C1[SiH3] | 2.9 |
| CC/C(=C\[SiH3])C1CC1 | 26.3 |
| C=CC[C@H]1CC[C@@H]1[SiH3] | 27.4 |
| CC/C=C(/[SiH3])C1CC1 | 27.9 |

**C7H13BO4 (±0.2 kcal/mol)**

| isomer | ΔH relative to the lowest isomer listed (kcal/mol) |
| --- | --- |
| C=C[C@H](CCO)O/C=C\B(O)O | 0.0 |
| C=C[C@H](CCO)O/C=C/B(O)O | 1.5 |

**C11H17NO (±0.6 kcal/mol)**

| isomer | ΔH relative to the lowest isomer listed (kcal/mol) |
| --- | --- |
| NCC[C@H](O)CCc1ccccc1 | 0.0 |
| CN(C)C[C@H](O)Cc1ccccc1 | 10.1 |
| COC[C@H](N)CCc1ccccc1 | 11.8 |
| COc1ccc(CCCCN)cc1 | 11.8 |
| CC#CC/C(=N\CC1CCC1)OC | 69.4 |

**C7H13F3N2 (±0.5 kcal/mol)**

| isomer | ΔH relative to the lowest isomer listed (kcal/mol) |
| --- | --- |
| NC[C@]1(C(F)(F)F)CCCNC1 | 0.0 |
| NCC[C@H]1CC[C@@H](C(F)(F)F)N1 | 0.5 |
| NN[C@H]1CCC[C@H](C(F)(F)F)C1 | 11.7 |

**C9H14O2S (±0.2 kcal/mol)**

| isomer | ΔH relative to the lowest isomer listed (kcal/mol) |
| --- | --- |
| O=C(O)[C@H]1CCS[C@H]2CCC[C@@H]21 | 0.0 |
| O=C(O)[C@H]1CCS[C@H]2CCC[C@H]21 | 0.4 |
| O=C(O)[C@H]1CCS[C@@H]2CCC[C@@H]21 | 0.8 |
| O=C(O)[C@H]1CCS[C@@H]2CCC[C@H]21 | 1.5 |